**Conformers (computed, isolated molecules, atoms numbered as in the SMILES, hydrogens last, ±0.4 kJ/mol)**

C=Cc1ncccc1/N=N/c1cccc(/N=C\c2ccccc2)n1

{"conformer": "1", "shape": "C1-C2-C3-N4 2°; C7-C8-N9-N10 -10°; N9-N10-C11-C12 153°; C14-C15-N16-C17 -131°; N16-C17-C18-C19 -153°", "relative_energy_kj_per_mol": 0.00}
{"conformer": "2", "shape": "C1-C2-C3-N4 1°; C7-C8-N9-N10 -8°; N9-N10-C11-C12 -25°; C14-C15-N16-C17 122°; N16-C17-C18-C19 -26°", "relative_energy_kj_per_mol": 3.37}
{"conformer": "3", "shape": "C1-C2-C3-N4 1°; C7-C8-N9-N10 -3°; N9-N10-C11-C12 170°; C14-C15-N16-C17 97°; N16-C17-C18-C19 -171°", "relative_energy_kj_per_mol": 8.04}
{"conformer": "4", "shape": "C1-C2-C3-N4 -161°; C7-C8-N9-N10 24°; N9-N10-C11-C12 148°; C14-C15-N16-C17 -110°; N16-C17-C18-C19 143°", "relative_energy_kj_per_mol": 11.92}
{"conformer": "5", "shape": "C1-C2-C3-N4 -158°; C7-C8-N9-N10 29°; N9-N10-C11-C12 16°; C14-C15-N16-C17 -80°; N16-C17-C18-C19 -27°", "relative_energy_kj_per_mol": 14.00}

C=Cc1ncccc1/N=N/c1cccc2ccc(NC(C)=O)cc12

{"conformer": "1", "shape": "C1-C2-C3-N4 -1°; C7-C8-N9-N10 0°; N9-N10-C11-C12 3°; C17-C18-N19-C20 180°; C18-N19-C20-C21 177°", "relative_energy_kj_per_mol": 0.00}
{"conformer": "2", "shape": "C1-C2-C3-N4 0°; C7-C8-N9-N10 20°; N9-N10-C11-C12 22°; C17-C18-N19-C20 -1°; C18-N19-C20-C21 -179°", "relative_energy_kj_per_mol": 2.01}
{"conformer": "3", "shape": "C1-C2-C3-N4 4°; C7-C8-N9-N10 -24°; N9-N10-C11-C12 -24°; C17-C18-N19-C20 0°; C18-N19-C20-C21 -180°", "relative_energy_kj_per_mol": 2.24}
{"conformer": "4", "shape": "C1-C2-C3-N4 153°; C7-C8-N9-N10 -27°; N9-N10-C11-C12 8°; C17-C18-N19-C20 -173°; C18-N19-C20-C21 177°", "relative_energy_kj_per_mol": 9.39}
{"conformer": "5", "shape": "C1-C2-C3-N4 158°; C7-C8-N9-N10 -32°; N9-N10-C11-C12 -13°; C17-C18-N19-C20 -5°; C18-N19-C20-C21 -177°", "relative_energy_kj_per_mol": 10.05}